# Bond dissociation enthalpies, calculated (isolated molecules, 298.15 K, some bonds left out, ±0.5 kcal/mol)

## COCSCC(=O)OC

{"bond": "C-S", "radicals_formed": "COC[S] + [CH2]C(=O)OC", "bond_dissociation_enthalpy_kcal_per_mol": 69.4}
{"bond": "C-S", "radicals_formed": "[CH2]OC + COC(=O)C[S]", "bond_dissociation_enthalpy_kcal_per_mol": 73.3}
{"bond": "C-O", "radicals_formed": "methoxy radical (C[O]) + [CH2]SCC(=O)OC", "bond_dissociation_enthalpy_kcal_per_mol": 80.1}
{"bond": "C-O", "radicals_formed": "methyl radical ([CH3]) + COC(=O)CSC[O]", "bond_dissociation_enthalpy_kcal_per_mol": 83.9}
{"bond": "C-C", "radicals_formed": "[CH2]SCOC + CO[C]=O", "bond_dissociation_enthalpy_kcal_per_mol": 85.8}
{"bond": "C-O", "radicals_formed": "COCSCC([O])=O + methyl radical ([CH3])", "bond_dissociation_enthalpy_kcal_per_mol": 86.3}
{"bond": "C-H", "radicals_formed": "COCS[CH]C(=O)OC + hydrogen atom ([H])", "bond_dissociation_enthalpy_kcal_per_mol": 87.0}
{"bond": "C-H", "radicals_formed": "CO[CH]SCC(=O)OC + hydrogen atom ([H])", "bond_dissociation_enthalpy_kcal_per_mol": 94.1}
{"bond": "C-H", "radicals_formed": "[CH2]OCSCC(=O)OC + hydrogen atom ([H])", "bond_dissociation_enthalpy_kcal_per_mol": 98.0}
{"bond": "C-O", "radicals_formed": "COCSC[C]=O + methoxy radical (C[O])", "bond_dissociation_enthalpy_kcal_per_mol": 99.6}
{"bond": "C-H", "radicals_formed": "[CH2]OC(=O)CSCOC + hydrogen atom ([H])", "bond_dissociation_enthalpy_kcal_per_mol": 99.6}

## CSCC=CC=O

{"bond": "C-S", "radicals_formed": "C[S] + [CH2]C=CC=O", "bond_dissociation_enthalpy_kcal_per_mol": 56.8}
{"bond": "C-S", "radicals_formed": "methyl radical ([CH3]) + O=CC=CC[S]", "bond_dissociation_enthalpy_kcal_per_mol": 75.3}
{"bond": "C-H", "radicals_formed": "CS[CH]C=CC=O + hydrogen atom ([H])", "bond_dissociation_enthalpy_kcal_per_mol": 79.5}
{"bond": "C-H", "radicals_formed": "CSCC=C[C]=O + hydrogen atom ([H])", "bond_dissociation_enthalpy_kcal_per_mol": 90.5}
{"bond": "C-H", "radicals_formed": "[CH2]SCC=CC=O + hydrogen atom ([H])", "bond_dissociation_enthalpy_kcal_per_mol": 94.5}
{"bond": "C-C", "radicals_formed": "[CH2]SC + [CH]=CC=O", "bond_dissociation_enthalpy_kcal_per_mol": 95.8}
{"bond": "C-C", "radicals_formed": "[CH]=CCSC + formyl radical ([CH]=O)", "bond_dissociation_enthalpy_kcal_per_mol": 98.0}
{"bond": "C-H", "radicals_formed": "CSC[C]=CC=O + hydrogen atom ([H])", "bond_dissociation_enthalpy_kcal_per_mol": 108.7}
{"bond": "C-H", "radicals_formed": "CSCC=[C]C=O + hydrogen atom ([H])", "bond_dissociation_enthalpy_kcal_per_mol": 110.0}

## CC(C)(C)CS(=O)(=O)NCS(C)(=O)=O

{"bond": "C-S", "radicals_formed": "[CH2]NS(=O)(=O)CC(C)(C)C + C[S](=O)=O", "bond_dissociation_enthalpy_kcal_per_mol": 67.0}
{"bond": "C-S", "radicals_formed": "CC(C)(C)CS(=O)(=O)NC[S](=O)=O + methyl radical ([CH3])", "bond_dissociation_enthalpy_kcal_per_mol": 72.9}
{"bond": "N-S", "radicals_formed": "CC(C)(C)C[S](=O)=O + CS(=O)(=O)C[NH]", "bond_dissociation_enthalpy_kcal_per_mol": 74.2}
{"bond": "C-S", "radicals_formed": "[CH2]C(C)(C)C + CS(=O)(=O)CN[S](=O)=O", "bond_dissociation_enthalpy_kcal_per_mol": 76.2}
{"bond": "C-C", "radicals_formed": "methyl radical ([CH3]) + C[C](C)CS(=O)(=O)NCS(C)(=O)=O", "bond_dissociation_enthalpy_kcal_per_mol": 84.0}
{"bond": "C-C", "radicals_formed": "tert-butyl radical (C[C](C)C) + [CH2]S(=O)(=O)NCS(C)(=O)=O", "bond_dissociation_enthalpy_kcal_per_mol": 88.5}
{"bond": "C-N", "radicals_formed": "CC(C)(C)CS([NH])(=O)=O + [CH2]S(C)(=O)=O", "bond_dissociation_enthalpy_kcal_per_mol": 91.2}
{"bond": "C-H", "radicals_formed": "CC(C)(C)CS(=O)(=O)N[CH]S(C)(=O)=O + hydrogen atom ([H])", "bond_dissociation_enthalpy_kcal_per_mol": 93.9}
{"bond": "C-H", "radicals_formed": "CC(C)(C)[CH]S(=O)(=O)NCS(C)(=O)=O + hydrogen atom ([H])", "bond_dissociation_enthalpy_kcal_per_mol": 101.1}
{"bond": "C-H", "radicals_formed": "[CH2]C(C)(C)CS(=O)(=O)NCS(C)(=O)=O + hydrogen atom ([H])", "bond_dissociation_enthalpy_kcal_per_mol": 102.8}
{"bond": "N-H", "radicals_formed": "CC(C)(C)CS(=O)(=O)[N]CS(C)(=O)=O + hydrogen atom ([H])", "bond_dissociation_enthalpy_kcal_per_mol": 103.5}
{"bond": "C-H", "radicals_formed": "[CH2]S(=O)(=O)CNS(=O)(=O)CC(C)(C)C + hydrogen atom ([H])", "bond_dissociation_enthalpy_kcal_per_mol": 104.9}

## Nc1ccc([N+](=O)[O-])nn1

{"bond": "C-N", "radicals_formed": "Nc1cc[c]nn1 + O=[N+][O-]", "bond_dissociation_enthalpy_kcal_per_mol": 67.2}
{"bond": "N-H", "radicals_formed": "[NH]c1ccc([N+](=O)[O-])nn1 + hydrogen atom ([H])", "bond_dissociation_enthalpy_kcal_per_mol": 99.2}
{"bond": "C-N", "radicals_formed": "amino radical ([NH2]) + O=[N+]([O-])c1cc[c]nn1", "bond_dissociation_enthalpy_kcal_per_mol": 109.7}
{"bond": "C-H", "radicals_formed": "Nc1[c]cc([N+](=O)[O-])nn1 + hydrogen atom ([H])", "bond_dissociation_enthalpy_kcal_per_mol": 111.9}
{"bond": "C-H", "radicals_formed": "Nc1c[c]c([N+](=O)[O-])nn1 + hydrogen atom ([H])", "bond_dissociation_enthalpy_kcal_per_mol": 113.9}

## C#CC1C=C1c1ccc(C(F)(F)F)cc1

{"bond": "C-H", "radicals_formed": "C#C[C]1C=C1c1ccc(C(F)(F)F)cc1 + hydrogen atom ([H])", "bond_dissociation_enthalpy_kcal_per_mol": 91.3}
{"bond": "C-H", "radicals_formed": "C#CC1[C]=C1c1ccc(C(F)(F)F)cc1 + hydrogen atom ([H])", "bond_dissociation_enthalpy_kcal_per_mol": 108.5}
{"bond": "C-C", "radicals_formed": "C#CC1C=C1c1cc[c]cc1 + F[C](F)F", "bond_dissociation_enthalpy_kcal_per_mol": 110.2}
{"bond": "C-H", "radicals_formed": "C#CC1C=C1c1[c]cc(C(F)(F)F)cc1 + hydrogen atom ([H])", "bond_dissociation_enthalpy_kcal_per_mol": 114.2}
{"bond": "C-H", "radicals_formed": "C#CC1C=C1c1c[c]c(C(F)(F)F)cc1 + hydrogen atom ([H])", "bond_dissociation_enthalpy_kcal_per_mol": 114.2}
{"bond": "C-F", "radicals_formed": "C#CC1C=C1c1ccc([C](F)F)cc1 + fluorine atom ([F])", "bond_dissociation_enthalpy_kcal_per_mol": 116.9}
{"bond": "C-C", "radicals_formed": "C#CC1[C]=C1 + FC(F)(F)c1cc[c]cc1", "bond_dissociation_enthalpy_kcal_per_mol": 117.2}
{"bond": "C-C", "radicals_formed": "[C]#C + FC(F)(F)c1ccc(C2=C[CH]2)cc1", "bond_dissociation_enthalpy_kcal_per_mol": 124.9}
{"bond": "C-H", "radicals_formed": "[C]#CC1C=C1c1ccc(C(F)(F)F)cc1 + hydrogen atom ([H])", "bond_dissociation_enthalpy_kcal_per_mol": 131.1}

## COC(=O)C1C=COC1

{"bond": "C-C", "radicals_formed": "CO[C]=O + [CH]1C=COC1", "bond_dissociation_enthalpy_kcal_per_mol": 75.4}
{"bond": "C-H", "radicals_formed": "COC(=O)[C]1C=COC1 + hydrogen atom ([H])", "bond_dissociation_enthalpy_kcal_per_mol": 75.8}
{"bond": "C-H", "radicals_formed": "COC(=O)C1[CH]OC=C1 + hydrogen atom ([H])", "bond_dissociation_enthalpy_kcal_per_mol": 95.4}
{"bond": "C-H", "radicals_formed": "[CH2]OC(=O)C1C=COC1 + hydrogen atom ([H])", "bond_dissociation_enthalpy_kcal_per_mol": 99.6}
{"bond": "C-O", "radicals_formed": "methoxy radical (C[O]) + O=[C]C1C=COC1", "bond_dissociation_enthalpy_kcal_per_mol": 100.5}
{"bond": "C-H", "radicals_formed": "COC(=O)C1C=[C]OC1 + hydrogen atom ([H])", "bond_dissociation_enthalpy_kcal_per_mol": 116.3}
{"bond": "C-H", "radicals_formed": "COC(=O)C1[C]=COC1 + hydrogen atom ([H])", "bond_dissociation_enthalpy_kcal_per_mol": 119.7}

## CC(=O)NC1CCN(S)C1

{"bond": "N-S", "radicals_formed": "CC(=O)NC1CC[N]C1 + sulfanyl radical ([SH])", "bond_dissociation_enthalpy_kcal_per_mol": 60.3}
{"bond": "S-H", "radicals_formed": "CC(=O)NC1CCN([S])C1 + hydrogen atom ([H])", "bond_dissociation_enthalpy_kcal_per_mol": 69.1}
{"bond": "C-C", "radicals_formed": "methyl radical ([CH3]) + O=[C]NC1CCN(S)C1", "bond_dissociation_enthalpy_kcal_per_mol": 88.5}
{"bond": "C-H", "radicals_formed": "CC(=O)NC1C[CH]N(S)C1 + hydrogen atom ([H])", "bond_dissociation_enthalpy_kcal_per_mol": 92.1}
{"bond": "C-H", "radicals_formed": "CC(=O)NC1[CH]N(S)CC1 + hydrogen atom ([H])", "bond_dissociation_enthalpy_kcal_per_mol": 92.3}
{"bond": "C-H", "radicals_formed": "CC(=O)N[C]1CCN(S)C1 + hydrogen atom ([H])", "bond_dissociation_enthalpy_kcal_per_mol": 93.8}
{"bond": "C-N", "radicals_formed": "CC([NH])=O + SN1C[CH]CC1", "bond_dissociation_enthalpy_kcal_per_mol": 94.7}
{"bond": "C-N", "radicals_formed": "acetyl radical (C[C]=O) + [NH]C1CCN(S)C1", "bond_dissociation_enthalpy_kcal_per_mol": 96.6}
{"bond": "C-H", "radicals_formed": "CC(=O)NC1[CH]CN(S)C1 + hydrogen atom ([H])", "bond_dissociation_enthalpy_kcal_per_mol": 98.6}
{"bond": "C-H", "radicals_formed": "[CH2]C(=O)NC1CCN(S)C1 + hydrogen atom ([H])", "bond_dissociation_enthalpy_kcal_per_mol": 99.9}
{"bond": "N-H", "radicals_formed": "CC(=O)[N]C1CCN(S)C1 + hydrogen atom ([H])", "bond_dissociation_enthalpy_kcal_per_mol": 108.0}

## CCc1coc(C(N)=O)n1

{"bond": "C-C", "radicals_formed": "methyl radical ([CH3]) + [CH2]c1coc(C(N)=O)n1", "bond_dissociation_enthalpy_kcal_per_mol": 79.6}
{"bond": "C-H", "radicals_formed": "C[CH]c1coc(C(N)=O)n1 + hydrogen atom ([H])", "bond_dissociation_enthalpy_kcal_per_mol": 89.0}
{"bond": "C-H", "radicals_formed": "[CH2]Cc1coc(C(N)=O)n1 + hydrogen atom ([H])", "bond_dissociation_enthalpy_kcal_per_mol": 102.2}
{"bond": "C-N", "radicals_formed": "CCc1coc([C]=O)n1 + amino radical ([NH2])", "bond_dissociation_enthalpy_kcal_per_mol": 103.4}
{"bond": "C-C", "radicals_formed": "CCc1co[c]n1 + N[C]=O", "bond_dissociation_enthalpy_kcal_per_mol": 107.1}
{"bond": "C-C", "radicals_formed": "ethyl radical ([CH2]C) + NC(=O)c1n[c]co1", "bond_dissociation_enthalpy_kcal_per_mol": 111.1}
{"bond": "N-H", "radicals_formed": "CCc1coc(C([NH])=O)n1 + hydrogen atom ([H])", "bond_dissociation_enthalpy_kcal_per_mol": 115.6}
{"bond": "C-H", "radicals_formed": "CCc1[c]oc(C(N)=O)n1 + hydrogen atom ([H])", "bond_dissociation_enthalpy_kcal_per_mol": 121.6}